A distorted molecule, computed positions (Å) and forces (meV/Å, ±9). Atoms in the order of the SMILES, hydrogens last

# COC(=O)[C@H]1N[C@@H]1SC

Energy above the relaxed shape: 536 meV

18
positions, forces
C -2.933 -1.194 -1.907 1618 -1438 -2684
O -2.036 -1.267 -0.790 -175 -48 -277
C -0.874 -0.638 -0.974 104 74 -33
O -0.560 -0.069 -1.991 0 -9 42
C -0.008 -0.717 0.232 4 -11 -4
N 1.427 -0.510 0.021 -15 -6 0
C 0.646 0.556 0.637 8 28 -6
S 0.911 0.868 2.360 -18 -1 2
C 2.553 1.595 2.226 17 9 30
H -2.373 -1.702 -2.968 -1761 1580 3252
H -3.201 -0.159 -2.102 127 -48 -177
H -3.805 -1.768 -1.617 89 -101 -122
H -0.279 -1.437 0.988 2 -8 1
H 1.554 -0.275 -0.961 2 4 -2
H 0.429 1.419 0.019 0 -12 9
H 2.523 2.524 1.660 2 3 -1
H 2.894 1.805 3.237 -11 -10 -25
H 3.227 0.885 1.754 7 -4 -4